## Computed acidities (isolated molecules, 298.15 K, ±2 kJ/mol)

### SC1CCCCCC1

| ion formed | atom | deprotonation enthalpy (kJ/mol) |
| --- | --- | --- |
| [S-]C1CCCCCC1 | S | 1474.1 |

### SC1CCCCCCC1

| ion formed | atom | deprotonation enthalpy (kJ/mol) |
| --- | --- | --- |
| [S-]C1CCCCCCC1 | S | 1473.8 |